## Bond dissociation enthalpies, calculated (isolated molecules, 298.15 K, machine-learned potential, ±2 kJ/mol)

### CC(=O)Nc1cc(Cl)no1

bond: radicals formed | bond dissociation enthalpy (kJ/mol)
C-C: [CH3] + O=[C]Nc1cc(Cl)no1 | 379.9
C-N: C[C]=O + [NH]c1cc(Cl)no1 | 332.1
C-N: CC([NH])=O + Clc1c[c]on1 | 494.3
C-Cl: CC(=O)Nc1c[c]no1 + [Cl] | 408.8
C-H: [CH2]C(=O)Nc1cc(Cl)no1 + [H] | 409.9
N-H: CC(=O)[N]c1cc(Cl)no1 + [H] | 398.5
C-H: CC(=O)Nc1[c]c(Cl)no1 + [H] | 518.6

### CC(=O)Nc1cc(Cl)on1

C-C: [CH3] + O=[C]Nc1cc(Cl)on1 | 377.0
C-N: C[C]=O + [NH]c1cc(Cl)on1 | 365.3
C-N: CC([NH])=O + Clc1c[c]no1 | 485.2
C-Cl: CC(=O)Nc1c[c]on1 + [Cl] | 416.7
C-H: [CH2]C(=O)Nc1cc(Cl)on1 + [H] | 410.6
N-H: CC(=O)[N]c1cc(Cl)on1 + [H] | 431.3
C-H: CC(=O)Nc1[c]c(Cl)on1 + [H] | 515.1

### CC(=O)Nc1cc(F)no1

C-C: [CH3] + O=[C]Nc1cc(F)no1 | 380.4
C-N: C[C]=O + [NH]c1cc(F)no1 | 332.2
C-N: CC([NH])=O + Fc1c[c]on1 | 496.1
C-F: CC(=O)Nc1c[c]no1 + [F] | 533.2
C-H: [CH2]C(=O)Nc1cc(F)no1 + [H] | 410.2
N-H: CC(=O)[N]c1cc(F)no1 + [H] | 399.1
C-H: CC(=O)Nc1[c]c(F)no1 + [H] | 519.0

### CC(=O)Nc1cc(N)on1

C-C: [CH3] + Nc1cc(N[C]=O)no1 | 373.5
C-N: C[C]=O + [NH]c1cc(N)on1 | 362.0
C-N: CC([NH])=O + Nc1c[c]no1 | 483.2
C-N: CC(=O)Nc1c[c]on1 + [NH2] | 472.8
C-H: [CH2]C(=O)Nc1cc(N)on1 + [H] | 410.4
N-H: CC(=O)[N]c1cc(N)on1 + [H] | 424.7
C-H: CC(=O)Nc1[c]c(N)on1 + [H] | 512.9
N-H: CC(=O)Nc1cc([NH])on1 + [H] | 364.8

### CC(=O)Nc1cc(S(C)(=O)=O)on1

C-C: [CH3] + CS(=O)(=O)c1cc(N[C]=O)no1 | 378.8
C-N: C[C]=O + CS(=O)(=O)c1cc([NH])no1 | 367.4
C-N: CC([NH])=O + CS(=O)(=O)c1c[c]no1 | 486.6
C-S: CC(=O)Nc1c[c]on1 + C[S](=O)=O | 342.3
C-S: CC(=O)Nc1cc([S](=O)=O)on1 + [CH3] | 309.8
C-H: [CH2]C(=O)Nc1cc(S(C)(=O)=O)on1 + [H] | 411.2
N-H: CC(=O)[N]c1cc(S(C)(=O)=O)on1 + [H] | 433.6
C-H: CC(=O)Nc1[c]c(S(C)(=O)=O)on1 + [H] | 516.9
C-H: [CH2]S(=O)(=O)c1cc(NC(C)=O)no1 + [H] | 437.7

### CC(=O)Nc1cc(S)no1

C-C: [CH3] + O=[C]Nc1cc(S)no1 | 378.4
C-N: C[C]=O + [NH]c1cc(S)no1 | 330.6
C-N: CC([NH])=O + Sc1c[c]on1 | 492.5
C-S: CC(=O)Nc1c[c]no1 + [SH] | 383.3
C-H: [CH2]C(=O)Nc1cc(S)no1 + [H] | 409.5
N-H: CC(=O)[N]c1cc(S)no1 + [H] | 398.5
C-H: CC(=O)Nc1[c]c(S)no1 + [H] | 515.3
S-H: CC(=O)Nc1cc([S])no1 + [H] | 354.0

### CC(=O)Nc1cc([N+](=O)[O-])no1

C-C: [CH3] + O=[C]Nc1cc([N+](=O)[O-])no1 | 382.2
C-N: C[C]=O + [NH]c1cc([N+](=O)[O-])no1 | 334.8
C-N: CC([NH])=O + O=[N+]([O-])c1c[c]on1 | 497.9
C-H: [CH2]C(=O)Nc1cc([N+](=O)[O-])no1 + [H] | 409.7
N-H: CC(=O)[N]c1cc([N+](=O)[O-])no1 + [H] | 403.2
C-H: CC(=O)Nc1[c]c([N+](=O)[O-])no1 + [H] | 522.2
C-N: CC(=O)Nc1c[c]no1 + O=[N+][O-] | 285.4

### CC(=O)Nc1cc([N+](=O)[O-])on1

C-C: [CH3] + O=[C]Nc1cc([N+](=O)[O-])on1 | 380.4
C-N: C[C]=O + [NH]c1cc([N+](=O)[O-])on1 | 369.6
C-N: CC([NH])=O + O=[N+]([O-])c1c[c]no1 | 489.6
C-H: [CH2]C(=O)Nc1cc([N+](=O)[O-])on1 + [H] | 410.8
N-H: CC(=O)[N]c1cc([N+](=O)[O-])on1 + [H] | 437.4
C-H: CC(=O)Nc1[c]c([N+](=O)[O-])on1 + [H] | 517.3
C-N: CC(=O)Nc1c[c]on1 + O=[N+][O-] | 291.9